Conformers, calculated (isolated molecules, atoms numbered as in the SMILES, hydrogens last, ±0.004 eV)

CS(=O)(=O)C(=O)CCC(=O)c1ccc(F)cc1

{"conformer": "1", "shape": "C1-S2-C5-O6 -9°; S2-C5-C7-C8 -172°; C5-C7-C8-C9 67°; C7-C8-C9-O10 2°; C8-C9-C11-C12 0°", "energy_above_the_lowest_ev": 0.000}
{"conformer": "2", "shape": "C1-S2-C5-O6 0°; S2-C5-C7-C8 44°; C5-C7-C8-C9 56°; C7-C8-C9-O10 1°; C8-C9-C11-C12 -1°", "energy_above_the_lowest_ev": 0.012}
{"conformer": "3", "shape": "C1-S2-C5-O6 40°; S2-C5-C7-C8 142°; C5-C7-C8-C9 -58°; C7-C8-C9-O10 7°; C8-C9-C11-C12 176°", "energy_above_the_lowest_ev": 0.017}
{"conformer": "4", "shape": "C1-S2-C5-O6 0°; S2-C5-C7-C8 -179°; C5-C7-C8-C9 -180°; C7-C8-C9-O10 1°; C8-C9-C11-C12 180°", "energy_above_the_lowest_ev": 0.037}

O=C(O)C[C@@H]1COC(=O)C1

{"conformer": "1", "shape": "O1-C2-O3-H11 0°; O1-C2-C4-C5 -1°; C2-C4-C5-C6 -71°", "energy_above_the_lowest_ev": 0.000}
{"conformer": "2", "shape": "O1-C2-O3-H11 0°; O1-C2-C4-C5 0°; C2-C4-C5-C6 -64°", "energy_above_the_lowest_ev": 0.012}
{"conformer": "3", "shape": "O1-C2-O3-H11 0°; O1-C2-C4-C5 5°; C2-C4-C5-C6 -178°", "energy_above_the_lowest_ev": 0.021}
{"conformer": "4", "shape": "O1-C2-O3-H11 0°; O1-C2-C4-C5 2°; C2-C4-C5-C6 -175°", "energy_above_the_lowest_ev": 0.024}
{"conformer": "5", "shape": "O1-C2-O3-H11 0°; O1-C2-C4-C5 -3°; C2-C4-C5-C6 62°", "energy_above_the_lowest_ev": 0.060}

C#CCCN(C)/C=C/S(C)(=O)=O

{"conformer": "1", "shape": "C2-C3-C4-N5 59°; C3-C4-N5-C6 67°; C4-N5-C7-C8 163°; C7-C8-S9-C10 -109°", "energy_above_the_lowest_ev": 0.000}
{"conformer": "2", "shape": "C2-C3-C4-N5 -178°; C3-C4-N5-C6 72°; C4-N5-C7-C8 162°; C7-C8-S9-C10 -109°", "energy_above_the_lowest_ev": 0.018}
{"conformer": "3", "shape": "C2-C3-C4-N5 -64°; C3-C4-N5-C6 86°; C4-N5-C7-C8 170°; C7-C8-S9-C10 111°", "energy_above_the_lowest_ev": 0.025}
{"conformer": "4", "shape": "C2-C3-C4-N5 179°; C3-C4-N5-C6 85°; C4-N5-C7-C8 -5°; C7-C8-S9-C10 110°", "energy_above_the_lowest_ev": 0.034}

Sc1cccnc1Cc1ccccc1

{"conformer": "1", "shape": "H15-S1-C2-C3 -142°; N6-C7-C8-C9 105°; C7-C8-C9-C10 -40°", "energy_above_the_lowest_ev": 0.000}
{"conformer": "2", "shape": "H15-S1-C2-C3 -139°; N6-C7-C8-C9 102°; C7-C8-C9-C10 -50°", "energy_above_the_lowest_ev": 0.001}
{"conformer": "3", "shape": "H15-S1-C2-C3 17°; N6-C7-C8-C9 99°; C7-C8-C9-C10 -60°", "energy_above_the_lowest_ev": 0.039}
{"conformer": "4", "shape": "H15-S1-C2-C3 122°; N6-C7-C8-C9 95°; C7-C8-C9-C10 121°", "energy_above_the_lowest_ev": 0.098}
{"conformer": "5", "shape": "H15-S1-C2-C3 1°; N6-C7-C8-C9 -6°; C7-C8-C9-C10 93°", "energy_above_the_lowest_ev": 0.122}